## Computed conformers (gas phase, atoms numbered as in the SMILES, hydrogens last, machine-learned potential, ±0.1 kcal/mol)

### O[C@@H](c1cnncn1)[C@@H]1NCC[C@@H]1/C(Cl)=N/c1cnccn1

{"conformer": "1", "shape": "H23-O1-C2-C3 119°; O1-C2-C3-C4 35°; O1-C2-C9-N10 -161°; C12-C13-C14-Cl15 156°; C14-N16-C17-C18 -106°; hydrogen bond O1-H···N22 2.00 Å", "relative_energy_kcal_per_mol": 0.00}
{"conformer": "2", "shape": "H23-O1-C2-C3 10°; O1-C2-C3-C4 173°; O1-C2-C9-N10 158°; C12-C13-C14-Cl15 94°; C14-N16-C17-C18 73°; hydrogen bond O1-H···N8 1.98 Å", "relative_energy_kcal_per_mol": 0.63}
{"conformer": "3", "shape": "H23-O1-C2-C3 5°; O1-C2-C3-C4 179°; O1-C2-C9-N10 164°; C12-C13-C14-Cl15 118°; C14-N16-C17-C18 -73°; hydrogen bond O1-H···N8 1.96 Å", "relative_energy_kcal_per_mol": 1.11}
{"conformer": "4", "shape": "H23-O1-C2-C3 -20°; O1-C2-C3-C4 -160°; O1-C2-C9-N10 172°; C12-C13-C14-Cl15 124°; C14-N16-C17-C18 71°; hydrogen bond O1-H···N8 2.02 Å", "relative_energy_kcal_per_mol": 1.26}
{"conformer": "5", "shape": "H23-O1-C2-C3 14°; O1-C2-C3-C4 168°; O1-C2-C9-N10 56°; C12-C13-C14-Cl15 149°; C14-N16-C17-C18 82°; hydrogen bond O1-H···N8 1.99 Å", "relative_energy_kcal_per_mol": 1.54}

### O[C@@H](c1cnncn1)[C@@H]1NCC[C@H]1/C(Cl)=N\c1cnccn1

{"conformer": "1", "shape": "H23-O1-C2-C3 -161°; O1-C2-C3-C4 4°; O1-C2-C9-N10 50°; C12-C13-C14-Cl15 61°; C14-N16-C17-C18 -146°; hydrogen bond O1-H···N10 2.11 Å", "relative_energy_kcal_per_mol": 0.00}
{"conformer": "2", "shape": "H23-O1-C2-C3 158°; O1-C2-C3-C4 -11°; O1-C2-C9-N10 166°; C12-C13-C14-Cl15 61°; C14-N16-C17-C18 128°; hydrogen bond O1-H···N22 1.86 Å; hydrogen bond N10-H···N8 2.25 Å", "relative_energy_kcal_per_mol": 0.18}
{"conformer": "3", "shape": "H23-O1-C2-C3 160°; O1-C2-C3-C4 29°; O1-C2-C9-N10 -168°; C12-C13-C14-Cl15 56°; C14-N16-C17-C18 128°; hydrogen bond O1-H···N22 1.86 Å", "relative_energy_kcal_per_mol": 1.07}
{"conformer": "4", "shape": "H23-O1-C2-C3 -14°; O1-C2-C3-C4 -165°; O1-C2-C9-N10 170°; C12-C13-C14-Cl15 63°; C14-N16-C17-C18 -133°; hydrogen bond O1-H···N8 2.01 Å", "relative_energy_kcal_per_mol": 1.78}
{"conformer": "5", "shape": "H23-O1-C2-C3 -1°; O1-C2-C3-C4 -175°; O1-C2-C9-N10 55°; C12-C13-C14-Cl15 70°; C14-N16-C17-C18 -136°; hydrogen bond O1-H···N8 2.00 Å", "relative_energy_kcal_per_mol": 2.49}

### O[C@@H](/C=C/C1CCC1)CCl

{"conformer": "1", "shape": "H11-O1-C2-C3 47°; O1-C2-C3-C4 -120°; C3-C4-C5-C6 -131°; O1-C2-C9-Cl10 172°", "relative_energy_kcal_per_mol": 0.00}
{"conformer": "2", "shape": "H11-O1-C2-C3 -70°; O1-C2-C3-C4 -117°; C3-C4-C5-C6 -129°; O1-C2-C9-Cl10 -62°", "relative_energy_kcal_per_mol": 0.03}
{"conformer": "3", "shape": "H11-O1-C2-C3 -67°; O1-C2-C3-C4 135°; C3-C4-C5-C6 131°; O1-C2-C9-Cl10 -59°", "relative_energy_kcal_per_mol": 1.40}
{"conformer": "4", "shape": "H11-O1-C2-C3 -69°; O1-C2-C3-C4 -5°; C3-C4-C5-C6 54°; O1-C2-C9-Cl10 -62°", "relative_energy_kcal_per_mol": 1.63}

### O[C@@H](/C=C\C1CCC1)CCl

{"conformer": "1", "shape": "H11-O1-C2-C3 -175°; O1-C2-C3-C4 -159°; C3-C4-C5-C6 -117°; O1-C2-C9-Cl10 61°", "relative_energy_kcal_per_mol": 0.00}
{"conformer": "2", "shape": "H11-O1-C2-C3 47°; O1-C2-C3-C4 -136°; C3-C4-C5-C6 -119°; O1-C2-C9-Cl10 170°", "relative_energy_kcal_per_mol": 1.09}
{"conformer": "3", "shape": "H11-O1-C2-C3 -174°; O1-C2-C3-C4 -141°; C3-C4-C5-C6 78°; O1-C2-C9-Cl10 61°", "relative_energy_kcal_per_mol": 2.20}
{"conformer": "4", "shape": "H11-O1-C2-C3 -70°; O1-C2-C3-C4 -160°; C3-C4-C5-C6 -111°; O1-C2-C9-Cl10 -62°", "relative_energy_kcal_per_mol": 2.67}

### CC(=O)CNS(=O)(=O)c1cccc(C=O)c1

{"conformer": "1", "shape": "C1-C2-C4-N5 170°; C2-C4-N5-S6 -100°; C4-N5-S6-O7 173°; N5-S6-C9-C10 80°; C12-C13-C14-O15 -1°", "relative_energy_kcal_per_mol": 0.00}
{"conformer": "2", "shape": "C1-C2-C4-N5 169°; C2-C4-N5-S6 157°; C4-N5-S6-O7 -179°; N5-S6-C9-C10 -86°; C12-C13-C14-O15 177°", "relative_energy_kcal_per_mol": 0.57}
{"conformer": "3", "shape": "C1-C2-C4-N5 174°; C2-C4-N5-S6 142°; C4-N5-S6-O7 -178°; N5-S6-C9-C10 -82°; C12-C13-C14-O15 176°", "relative_energy_kcal_per_mol": 0.65}
{"conformer": "4", "shape": "C1-C2-C4-N5 176°; C2-C4-N5-S6 148°; C4-N5-S6-O7 -23°; N5-S6-C9-C10 73°; C12-C13-C14-O15 -2°", "relative_energy_kcal_per_mol": 1.16}
{"conformer": "5", "shape": "C1-C2-C4-N5 177°; C2-C4-N5-S6 149°; C4-N5-S6-O7 -155°; N5-S6-C9-C10 90°; C12-C13-C14-O15 -177°", "relative_energy_kcal_per_mol": 1.36}

### CCC[C@@H](CC)OC(C)=O

{"conformer": "1", "shape": "C1-C2-C3-C4 -61°; C2-C3-C4-C5 -179°; C3-C4-C5-C6 -179°; C3-C4-O7-C8 124°; C4-O7-C8-C9 -180°", "relative_energy_kcal_per_mol": 0.00}
{"conformer": "2", "shape": "C1-C2-C3-C4 -178°; C2-C3-C4-C5 178°; C3-C4-C5-C6 -178°; C3-C4-O7-C8 125°; C4-O7-C8-C9 -180°", "relative_energy_kcal_per_mol": 0.05}
{"conformer": "3", "shape": "C1-C2-C3-C4 175°; C2-C3-C4-C5 68°; C3-C4-C5-C6 -179°; C3-C4-O7-C8 83°; C4-O7-C8-C9 -179°", "relative_energy_kcal_per_mol": 0.26}
{"conformer": "4", "shape": "C1-C2-C3-C4 -176°; C2-C3-C4-C5 -60°; C3-C4-C5-C6 -173°; C3-C4-O7-C8 82°; C4-O7-C8-C9 179°", "relative_energy_kcal_per_mol": 0.53}
{"conformer": "5", "shape": "C1-C2-C3-C4 175°; C2-C3-C4-C5 61°; C3-C4-C5-C6 55°; C3-C4-O7-C8 82°; C4-O7-C8-C9 -179°", "relative_energy_kcal_per_mol": 0.68}